# Conformers (calculated, gas phase, atoms numbered as in the SMILES, hydrogens last, machine-learned potential, ±0.004 eV)

## NC(=O)C[P@](CF)[C@H]1CCC[C@@H](C(F)(F)F)[C@H]1S

| conformer | shape | ΔE (eV) |
| --- | --- | --- |
| 1 | H19-N1-C2-O3 -10°; N1-C2-C4-P5 -98°; C2-C4-P5-C6 -79°; C4-P5-C6-F7 -57°; C4-P5-C8-C9 -177°; P5 on C8 equatorial; C13 on C12 equatorial; S18 on C17 axial | 0.000 |
| 2 | H19-N1-C2-O3 9°; N1-C2-C4-P5 -106°; C2-C4-P5-C6 46°; C4-P5-C6-F7 172°; C4-P5-C8-C9 -178°; P5 on C8 equatorial; C13 on C12 equatorial; S18 on C17 axial | 0.041 |
| 3 | H19-N1-C2-O3 2°; N1-C2-C4-P5 -90°; C2-C4-P5-C6 56°; C4-P5-C6-F7 56°; C4-P5-C8-C9 86°; P5 on C8 equatorial; C13 on C12 equatorial; S18 on C17 axial | 0.071 |
| 4 | H19-N1-C2-O3 9°; N1-C2-C4-P5 96°; C2-C4-P5-C6 178°; C4-P5-C6-F7 70°; C4-P5-C8-C9 71°; P5 on C8 equatorial; C13 on C12 equatorial; S18 on C17 axial | 0.073 |

## NC(=O)CS(=O)(=O)Cc1ccccc1

| conformer | shape | ΔE (eV) |
| --- | --- | --- |
| 1 | H15-N1-C2-O3 -7°; N1-C2-C4-S5 -58°; C2-C4-S5-O6 -176°; C4-S5-C8-C9 -64°; S5-C8-C9-C10 97°; hydrogen bond N1-H···O7 2.10 Å | 0.000 |
| 2 | H15-N1-C2-O3 -10°; N1-C2-C4-S5 -45°; C2-C4-S5-O6 179°; C4-S5-C8-C9 65°; S5-C8-C9-C10 77°; hydrogen bond N1-H···O7 2.06 Å | 0.024 |
| 3 | H15-N1-C2-O3 9°; N1-C2-C4-S5 48°; C2-C4-S5-O6 66°; C4-S5-C8-C9 -55°; S5-C8-C9-C10 -69°; hydrogen bond N1-H···O7 2.08 Å | 0.101 |

## NC(=O)CS[C@H]1CC[C@@H](COc2cc3ccccc3nn2)C1

| conformer | shape | ΔE (eV) |
| --- | --- | --- |
| 1 | H23-N1-C2-O3 -173°; N1-C2-C4-S5 -21°; C2-C4-S5-C6 -86°; C4-S5-C6-C7 -60°; C8-C9-C10-O11 64° | 0.000 |
| 2 | H23-N1-C2-O3 171°; N1-C2-C4-S5 33°; C2-C4-S5-C6 66°; C4-S5-C6-C7 72°; C8-C9-C10-O11 170° | 0.070 |
| 3 | H23-N1-C2-O3 -6°; N1-C2-C4-S5 -38°; C2-C4-S5-C6 -64°; C4-S5-C6-C7 -180°; C8-C9-C10-O11 -62° | 0.073 |
| 4 | H23-N1-C2-O3 -7°; N1-C2-C4-S5 -35°; C2-C4-S5-C6 -78°; C4-S5-C6-C7 68°; C8-C9-C10-O11 -67° | 0.074 |
| 5 | H23-N1-C2-O3 -170°; N1-C2-C4-S5 -36°; C2-C4-S5-C6 -65°; C4-S5-C6-C7 176°; C8-C9-C10-O11 -57° | 0.085 |

## NC(=O)CSc1cccc2c1CCCC2

| conformer | shape | ΔE (eV) |
| --- | --- | --- |
| 1 | H16-N1-C2-O3 -8°; N1-C2-C4-S5 -30°; C2-C4-S5-C6 -68°; C4-S5-C6-C7 0° | 0.000 |
| 2 | H16-N1-C2-O3 13°; N1-C2-C4-S5 52°; C2-C4-S5-C6 41°; C4-S5-C6-C7 -125° | 0.056 |
| 3 | H16-N1-C2-O3 -11°; N1-C2-C4-S5 -90°; C2-C4-S5-C6 69°; C4-S5-C6-C7 74° | 0.103 |
| 4 | H16-N1-C2-O3 -12°; N1-C2-C4-S5 -70°; C2-C4-S5-C6 79°; C4-S5-C6-C7 -111° | 0.114 |
| 5 | H16-N1-C2-O3 -12°; N1-C2-C4-S5 -72°; C2-C4-S5-C6 -74°; C4-S5-C6-C7 -83° | 0.148 |

## NC(=O)CSc1ccccc1Cc1ccon1

| conformer | shape | ΔE (eV) |
| --- | --- | --- |
| 1 | H18-N1-C2-O3 169°; N1-C2-C4-S5 36°; C2-C4-S5-C6 57°; C4-S5-C6-C7 32°; C10-C11-C12-C13 -83°; hydrogen bond N1-H···N17 2.20 Å | 0.000 |
| 2 | H18-N1-C2-O3 -172°; N1-C2-C4-S5 -39°; C2-C4-S5-C6 -60°; C4-S5-C6-C7 -40°; C10-C11-C12-C13 90°; hydrogen bond N1-H···N17 2.29 Å | 0.006 |
| 3 | H18-N1-C2-O3 -5°; N1-C2-C4-S5 60°; C2-C4-S5-C6 -170°; C4-S5-C6-C7 -84°; C10-C11-C12-C13 99°; hydrogen bond N1-H···N17 2.18 Å | 0.021 |
| 4 | H18-N1-C2-O3 -163°; N1-C2-C4-S5 -92°; C2-C4-S5-C6 64°; C4-S5-C6-C7 67°; C10-C11-C12-C13 -58° | 0.037 |

## NC(=O)Cc1cnnc2nc(C(F)F)nnc12

| conformer | shape | ΔE (eV) |
| --- | --- | --- |
| 1 | H18-N1-C2-O3 5°; N1-C2-C4-C5 87°; C2-C4-C5-C6 96°; N10-C11-C12-F13 -121° | 0.000 |
| 2 | H18-N1-C2-O3 -171°; N1-C2-C4-C5 -86°; C2-C4-C5-C6 -96°; N10-C11-C12-F13 -57° | 0.038 |